Electron affinities of radicals (calculated, gas phase, 298.15 K, ±0.5 kcal/mol)

radical: anion, electron affinity (kcal/mol)
O=C(OC[S])C(O)CO: O=C(OC[S-])C(O)CO, 68.1
O=C(OCS)[C](O)CO: O=C(OCS)[C-](O)CO, 44.3
[O]C(CO)C(=O)OCS: O=C(OCS)C([O-])CO, 69.5
[O]CC(O)C(=O)OCS: O=C(OCS)C(O)C[O-], 64.9
CN([CH]C=O)C(=O)C[N+](=O)[O-]: CN([CH-]C=O)C(=O)C[N+](=O)[O-], 62.8
[CH2]C(=O)Oc1c(CN)cccc1C(N)=O: [CH2-]C(=O)Oc1c(CN)cccc1C(N)=O, 63.1
CC(=O)Oc1c(C[NH])cccc1C(N)=O: CC(=O)Oc1c(C[NH-])cccc1C(N)=O, 39.1
CC(=O)Oc1c(CN)cccc1C([NH])=O: CC(=O)Oc1c(CN)cccc1C([NH-])=O, 77.3
[C]#CCC(CC=O)=NC: [C-]#CCC(CC=O)=NC, 78.9
C#CCC([CH]C=O)=NC: C#CCC([CH-]C=O)=NC, 60.3